Calculated heats of reaction (isolated molecules, 298.15 K, ±3 kJ/mol)

| reaction | type | ΔH (kJ/mol) |
| --- | --- | --- |
| NCC(=O)NCCCl + water (O) → glycine (NCC(=O)O) + NCCCl | hydrolysis of the C(=O)-N bond | 32.8 |
| NCC(=O)NCCCl → C=CNC(=O)CN + hydrogen chloride (Cl) | loss of hydrogen chloride | 50.5 |
| NCC(=O)NCCl + methane (C) → CC(=O)NCCl + methylamine (CN) | exchange of groups with methane | 32.0 |
| NCC(=O)NCCl + methane (C) → ethylamine (CCN) + O=CNCCl | exchange of groups with methane | 50.6 |
| NCC(=O)NCOC(F)(F)F + chlorine (ClCl) → NCC(=O)NC(Cl)OC(F)(F)F + hydrogen chloride (Cl) | chlorination of a saturated carbon | -110.6 |
| NCC(=O)NCOC(F)(F)F + chlorine (ClCl) → NC(Cl)C(=O)NCOC(F)(F)F + hydrogen chloride (Cl) | chlorination of a saturated carbon | -121.1 |
| NCC(=O)NCOc1ccccc1 + chlorine (ClCl) → NC(Cl)C(=O)NCOc1ccccc1 + hydrogen chloride (Cl) | chlorination of a saturated carbon | -119.2 |
| NCC(=O)NCOc1ccccc1 + nitric acid (O[N+](=O)[O-]) → NCC(=O)NCOc1ccc([N+](=O)[O-])cc1 + water (O) | nitration of the aromatic ring with nitric acid | -133.5 |
| NCC(=O)NCc1ccc(Cl)cc1 + methane (C) → CC(=O)NCc1ccc(Cl)cc1 + methylamine (CN) | exchange of groups with methane | 26.7 |
| NCC(=O)NCc1ccc(Cl)cc1 + nitric acid (O[N+](=O)[O-]) → NCC(=O)NCc1ccc(Cl)c([N+](=O)[O-])c1 + water (O) | nitration of the aromatic ring with nitric acid | -99.5 |
| NCC(=O)NCc1ccco1 + chlorine (ClCl) → NCC(=O)NCc1cc(Cl)co1 + hydrogen chloride (Cl) | chlorination of the aromatic ring | -109.6 |
| NCC(=O)NCc1ccco1 + methane (C) → CC(=O)NCc1ccco1 + methylamine (CN) | exchange of groups with methane | 25.7 |